**Conformers, calculated (isolated molecules, atoms numbered as in the SMILES, hydrogens last, machine-learned potential, ±0.1 kcal/mol)**

**C=CC[C@H]1COC(=O)[C@H]1CC=C**

conformer,shape,relative energy (kcal/mol)
1,C1-C2-C3-C4 -117°; C2-C3-C4-C5 68°; C7-C9-C10-C11 -173°; C9-C10-C11-C12 8°,0.00
2,C1-C2-C3-C4 -116°; C2-C3-C4-C5 69°; C7-C9-C10-C11 -73°; C9-C10-C11-C12 -119°,0.43
3,C1-C2-C3-C4 111°; C2-C3-C4-C5 67°; C7-C9-C10-C11 -174°; C9-C10-C11-C12 -124°,0.44
4,C1-C2-C3-C4 -126°; C2-C3-C4-C5 -53°; C7-C9-C10-C11 -173°; C9-C10-C11-C12 -124°,0.64
5,C1-C2-C3-C4 112°; C2-C3-C4-C5 68°; C7-C9-C10-C11 -73°; C9-C10-C11-C12 -119°,1.34

**C=CC[C@H]1COC(=O)[C@@H]1CC=C**

conformer,shape,relative energy (kcal/mol)
1,C1-C2-C3-C4 -118°; C2-C3-C4-C5 63°; C7-C9-C10-C11 -61°; C9-C10-C11-C12 -118°,0.00
2,C1-C2-C3-C4 123°; C2-C3-C4-C5 175°; C7-C9-C10-C11 -63°; C9-C10-C11-C12 -119°,0.29
3,C1-C2-C3-C4 -113°; C2-C3-C4-C5 -63°; C7-C9-C10-C11 -63°; C9-C10-C11-C12 -118°,0.82
4,C1-C2-C3-C4 -115°; C2-C3-C4-C5 69°; C7-C9-C10-C11 176°; C9-C10-C11-C12 117°,0.88
5,C1-C2-C3-C4 -116°; C2-C3-C4-C5 63°; C7-C9-C10-C11 73°; C9-C10-C11-C12 120°,0.97

**O=C(O)[C@H](N[C@H]1C[C@H]2CCCCN[C@H]2C1)c1ncn[nH]1**

conformer,shape,relative energy (kcal/mol)
1,O1-C2-O3-H21 -177°; O1-C2-C4-N5 177°; C2-C4-N5-C6 119°; C4-N5-C6-C7 63°; C2-C4-C16-N17 142°; hydrogen bond O3-H···N5 1.86 Å; hydrogen bond N5-H···N17 2.28 Å; hydrogen bond N20-H···O1 2.24 Å,0.00
2,O1-C2-O3-H21 -178°; O1-C2-C4-N5 -180°; C2-C4-N5-C6 114°; C4-N5-C6-C7 175°; C2-C4-C16-N17 143°; hydrogen bond O3-H···N5 1.87 Å; hydrogen bond N5-H···N17 2.23 Å; hydrogen bond N20-H···O1 2.26 Å,1.67
3,O1-C2-O3-H21 172°; O1-C2-C4-N5 -18°; C2-C4-N5-C6 128°; C4-N5-C6-C7 175°; C2-C4-C16-N17 -53°; hydrogen bond O3-H···N17 1.89 Å; hydrogen bond N5-H···O1 2.16 Å,2.67
4,O1-C2-O3-H21 0°; O1-C2-C4-N5 -11°; C2-C4-N5-C6 145°; C4-N5-C6-C7 71°; C2-C4-C16-N17 -90°; hydrogen bond N5-H···O1 2.16 Å,3.88

**O=C(O)[C@H](N[C@H]1C[C@@H]2CCCCN[C@@H]2C1)c1ncn[nH]1**

conformer,shape,relative energy (kcal/mol)
1,O1-C2-O3-H21 -178°; O1-C2-C4-N5 -179°; C2-C4-N5-C6 112°; C4-N5-C6-C7 171°; C2-C4-C16-N17 142°; hydrogen bond O3-H···N5 1.87 Å; hydrogen bond N5-H···N17 2.23 Å; hydrogen bond N20-H···O1 2.27 Å,0.00
2,O1-C2-O3-H21 179°; O1-C2-C4-N5 -44°; C2-C4-N5-C6 -69°; C4-N5-C6-C7 66°; C2-C4-C16-N17 -14°; hydrogen bond O3-H···N17 1.76 Å,1.14
3,O1-C2-O3-H21 175°; O1-C2-C4-N5 -35°; C2-C4-N5-C6 -57°; C4-N5-C6-C7 116°; C2-C4-C16-N17 -24°; hydrogen bond O3-H···N17 1.77 Å,1.25
4,O1-C2-O3-H21 -4°; O1-C2-C4-N5 -130°; C2-C4-N5-C6 65°; C4-N5-C6-C7 76°; C2-C4-C16-N17 -29°,1.67
5,O1-C2-O3-H21 -1°; O1-C2-C4-N5 146°; C2-C4-N5-C6 96°; C4-N5-C6-C7 66°; C2-C4-C16-N17 160°; hydrogen bond N5-H···N17 2.22 Å; hydrogen bond N20-H···O1 2.10 Å,1.82